Bonds broken and formed, computed (gas phase, 298.15 K, bond dissociation enthalpies in kcal/mol, ±0.6 kcal/mol):

CC(=O)NCC(=N)c1ccc([N+](=O)[O-])cc1 + [H][H] (hydrogen) -> CC(N)=O (acetamide) + CC(=N)c1ccc([N+](=O)[O-])cc1: ΔH -14.4 kcal/mol
  broken: N-C in CC(=O)NCC(=N)c1ccc([N+](=O)[O-])cc1 86.5, H-H in [H][H] (hydrogen) 104.1
  formed: N-H in CC(N)=O (acetamide) 111.6, C-H in CC(=N)c1ccc([N+](=O)[O-])cc1 93.4

CC(=O)Oc1ccncc1CN + CCl (chloromethane) -> C (methane) + CC(=O)Oc1cc(Cl)ncc1CN: ΔH -6.2 kcal/mol
  broken: H-C in CC(=O)Oc1ccncc1CN 108.0, C-Cl in CCl (chloromethane) 83.6
  formed: H-C in C (methane) 104.7, C-Cl in CC(=O)Oc1cc(Cl)ncc1CN 93.1